**Computed conformers (isolated molecules, atoms numbered as in the SMILES, hydrogens last, ±0.1 kcal/mol)**

NC(=O)/C=C/[C@@H](C=O)CC(=O)O

conformer,shape,energy above the lowest (kcal/mol)
1,H13-N1-C2-O3 -3°; N1-C2-C4-C5 180°; C4-C5-C6-C7 106°; C5-C6-C7-O8 114°; C5-C6-C9-C10 173°,0.00
2,H13-N1-C2-O3 -171°; N1-C2-C4-C5 -177°; C4-C5-C6-C7 126°; C5-C6-C7-O8 129°; C5-C6-C9-C10 75°,0.11
3,H13-N1-C2-O3 174°; N1-C2-C4-C5 179°; C4-C5-C6-C7 -24°; C5-C6-C7-O8 111°; C5-C6-C9-C10 170°,0.15

NC(=O)/C=C\[C@@H](C=O)CC(=O)O

conformer,shape,energy above the lowest (kcal/mol)
1,H13-N1-C2-O3 -170°; N1-C2-C4-C5 48°; C4-C5-C6-C7 109°; C5-C6-C7-O8 124°; C5-C6-C9-C10 71°; hydrogen bond N1-H···O11 1.98 Å,0.00
2,H13-N1-C2-O3 9°; N1-C2-C4-C5 162°; C4-C5-C6-C7 84°; C5-C6-C7-O8 122°; C5-C6-C9-C10 67°,0.98
3,H13-N1-C2-O3 -172°; N1-C2-C4-C5 -171°; C4-C5-C6-C7 152°; C5-C6-C7-O8 152°; C5-C6-C9-C10 -61°,1.10
4,H13-N1-C2-O3 -176°; N1-C2-C4-C5 -171°; C4-C5-C6-C7 160°; C5-C6-C7-O8 -6°; C5-C6-C9-C10 154°; hydrogen bond O12-H···O3 1.81 Å,1.22
5,H13-N1-C2-O3 172°; N1-C2-C4-C5 167°; C4-C5-C6-C7 82°; C5-C6-C7-O8 118°; C5-C6-C9-C10 -47°; hydrogen bond O12-H···O8 1.82 Å,1.57

CC(=O)C1=C[C@@H](CC(=O)O)C1

conformer,shape,energy above the lowest (kcal/mol)
1,C1-C2-C4-C5 -1°; C5-C6-C7-C8 -69°; C6-C7-C8-O9 1°; C7-C8-O10-H19 -180°,0.00
2,C1-C2-C4-C5 -1°; C5-C6-C7-C8 171°; C6-C7-C8-O9 5°; C7-C8-O10-H19 -180°,0.55
3,C1-C2-C4-C5 0°; C5-C6-C7-C8 -69°; C6-C7-C8-O9 74°; C7-C8-O10-H19 177°,0.92
4,C1-C2-C4-C5 -1°; C5-C6-C7-C8 45°; C6-C7-C8-O9 -76°; C7-C8-O10-H19 -179°,1.51
5,C1-C2-C4-C5 177°; C5-C6-C7-C8 171°; C6-C7-C8-O9 2°; C7-C8-O10-H19 -180°,1.74

O=C(O)CC[C@@H](O)c1ccccc1

conformer,shape,energy above the lowest (kcal/mol)
1,O1-C2-O3-H14 -1°; O1-C2-C4-C5 -3°; C2-C4-C5-C6 84°; C4-C5-C6-O7 -55°; C5-C6-O7-H20 -29°; hydrogen bond O7-H···O1 2.02 Å,0.00
2,O1-C2-O3-H14 0°; O1-C2-C4-C5 6°; C2-C4-C5-C6 71°; C4-C5-C6-O7 61°; C5-C6-O7-H20 -180°,0.06
3,O1-C2-O3-H14 0°; O1-C2-C4-C5 -1°; C2-C4-C5-C6 -65°; C4-C5-C6-O7 -174°; C5-C6-O7-H20 -179°,0.67
4,O1-C2-O3-H14 0°; O1-C2-C4-C5 6°; C2-C4-C5-C6 -180°; C4-C5-C6-O7 -61°; C5-C6-O7-H20 -178°,1.07
5,O1-C2-O3-H14 1°; O1-C2-C4-C5 -28°; C2-C4-C5-C6 -85°; C4-C5-C6-O7 -65°; C5-C6-O7-H20 178°,1.25